# Electron affinities of radicals, calculated (gas phase, 298.15 K, ±1.9 kJ/mol)

radical,anion,electron affinity (kJ/mol)
[CH2]S(=O)(=O)CCC#N,[CH2-]S(=O)(=O)CCC#N,266.7
CS(=O)(=O)[CH]CC#N,CS(=O)(=O)[CH-]CC#N,256.4
CS(=O)(=O)C[CH]C#N,CS(=O)(=O)C[CH-]C#N,230.7
CC[CH]S(=O)(=O)NCCl,CC[CH-]S(=O)(=O)NCCl,207.9